**Bond dissociation enthalpies (calculated, isolated molecules, 298.15 K, machine-learned potential, ±0.019 eV)**

C#CCOCC(N)=O:

bond	radicals formed	bond dissociation enthalpy (eV)
C-H	[C]#CCOCC(N)=O + [H]	5.789
C-C	[C]#C + [CH2]OCC(N)=O	5.197
N-H	C#CCOCC([NH])=O + [H]	4.977
C-N	C#CCOC[C]=O + [NH2]	4.357
C-H	C#CCO[CH]C(N)=O + [H]	3.911
C-C	C#CCO[CH2] + N[C]=O	3.700
C-H	C#C[CH]OCC(N)=O + [H]	3.685
C-O	C#CC[O] + [CH2]C(N)=O	3.641
C-O	C#C[CH2] + NC(=O)C[O]	3.109

C#CCOCC=C:

bond	radicals formed	bond dissociation enthalpy (eV)
C-H	[C]#CCOCC=C + [H]	5.757
C-C	[C]#C + [CH2]OCC=C	5.193
C-H	[CH]=CCOCC#C + [H]	4.831
C-H	C#CCOC[C]=C + [H]	4.734
C-C	C#CCO[CH2] + [CH]=C	4.242
C-H	C#C[CH]OCC=C + [H]	3.714
C-H	C#CCO[CH]C=C + [H]	3.545
C-O	C#C[CH2] + C=CC[O]	3.151
C-O	C#CC[O] + [CH2]C=C	3.119

C#CCOCCC:

bond	radicals formed	bond dissociation enthalpy (eV)
C-H	[C]#CCOCCC + [H]	5.764
C-C	[C]#C + [CH2]OCCC	5.172
C-H	C#CCOCC[CH2] + [H]	4.405
C-H	C#CCOC[CH]C + [H]	4.332
C-H	C#CCO[CH]CC + [H]	4.161
C-C	C#CCOC[CH2] + [CH3]	3.923
C-O	C#CC[O] + [CH2]CC	3.786
C-C	C#CCO[CH2] + [CH2]C	3.778
C-H	C#C[CH]OCCC + [H]	3.638
C-O	C#C[CH2] + CCC[O]	3.127